Bond lengths and angles of FC(F)(F)c1ccc(/C=C\C=C\S)cc1, computed (isolated molecules, atoms numbered as in the SMILES, hydrogens last):

bond: length (Å)
F1-C2: 1.336
C2-F3: 1.340
C2-F4: 1.342
C2-C5: 1.498
C5:C6: 1.389
C6:C7: 1.388
C7:C8: 1.398
C8-C9: 1.469
C9=C10: 1.347
C10-C11: 1.448
C11=C12: 1.343
C12-S13: 1.744
C8:C14: 1.400
C14:C15: 1.387
C15:C5: 1.392

angle: value (degrees)
F1-C2-F3: 107.3
F1-C2-F4: 107.0
F1-C2-C5: 112.3
F3-C2-F4: 106.5
F3-C2-C5: 111.8
F4-C2-C5: 111.6
C2-C5-C6: 120.9
C2-C5-C15: 118.9
C6-C5-C15: 120.2
C5-C6-C7: 119.6
C6-C7-C8: 121.1
C7-C8-C9: 119.3
C7-C8-C14: 118.4
C9-C8-C14: 122.3